**Hydrolysis of the C(=O)-N bond with O by substituent, calculated (isolated molecules, 298.15 K, from a machine-learned potential, ±4 kJ/mol)**

| substituent | molecule | product | reaction enthalpy (kJ/mol) |
| --- | --- | --- | --- |
| methylsulfonyl | CS(=O)(=O)C(NC(=O)c1ccccc1)C(=O)O | CS(=O)(=O)C(N)C(=O)O + O=C(O)c1ccccc1 | 19 |
| chloro | O=C(NC(Cl)C(=O)O)c1ccccc1 | NC(Cl)C(=O)O + O=C(O)c1ccccc1 | 4 |
| amino | NC(NC(=O)c1ccccc1)C(=O)O | NC(N)C(=O)O + O=C(O)c1ccccc1 | 26 |
| methylthio | CSC(NC(=O)c1ccccc1)C(=O)O | CSC(N)C(=O)O + O=C(O)c1ccccc1 | 12 |
| methoxycarbonyl | COC(=O)C(NC(=O)c1ccccc1)C(=O)O | COC(=O)C(N)C(=O)O + O=C(O)c1ccccc1 | 25 |
| carboxy | O=C(NC(C(=O)O)C(=O)O)c1ccccc1 | NC(C(=O)O)C(=O)O + O=C(O)c1ccccc1 | 9 |
| cyano | N#CC(NC(=O)c1ccccc1)C(=O)O | N#CC(N)C(=O)O + O=C(O)c1ccccc1 | 12 |
| mercapto | O=C(NC(S)C(=O)O)c1ccccc1 | NC(S)C(=O)O + O=C(O)c1ccccc1 | 16 |